**Tautomers, calculated (isolated molecules, 298.15 K, ±3 kJ/mol)**

tautomer A: tautomer B; ΔH (A to B) (kJ/mol); ΔG (A to B) (kJ/mol)
C=C(O)Oc1cc2ccc(C)cc2o1: CC(=O)Oc1cc2ccc(C)cc2o1; -104; -105
C=C(O)OCNc1cccc(C#N)c1: CC(=O)OCNc1cccc(C#N)c1; -116; -118